## Geometry, calculated (gas phase, Å, at the energy minimum)

19
C7H9N3
C 1.2774 -1.9409 0.4424
N 0.9769 -2.5633 1.5688
C -0.6324 -0.9850 1.9579
C 0.6415 -0.7743 -0.0132
H -2.1750 0.8658 0.6488
C -0.3694 -0.2679 0.7929
H 2.0746 -2.3912 -0.1379
C 0.5371 1.1722 -1.4528
H 1.1246 1.8895 -0.8674
H -1.5014 0.5809 -1.6752
N 0.9772 -0.1924 -1.2140
H -1.2929 2.2902 -1.3024
H 1.8855 -0.4370 -1.5691
C -1.1172 0.9805 0.4105
H -1.4115 -0.6485 2.6318
N 0.0029 -2.0845 2.3506
H 0.6835 1.3982 -2.5071
C -0.9308 1.2891 -1.0729
H -0.7507 1.8185 1.0082

Structure: c1nncc2c1CCCN2

15
C6H6N2O
N -0.3762 1.4117 2.3438
H -0.1507 0.2403 -2.2369
H 0.6207 -2.3459 -0.8624
C -0.1629 -1.6206 -1.0774
C -0.5186 -0.2630 0.6782
H -0.8416 -2.0262 -1.8201
N 0.4082 2.1457 1.5607
C 0.7290 1.7008 0.3396
C -0.8433 0.2307 1.9332
H -1.4742 -0.3050 2.6272
C 0.2857 0.4857 -0.1500
O -0.9249 -1.4337 0.1463
H 1.3627 2.3618 -0.2360
H 1.4581 -0.3328 -1.7923
C 0.4281 -0.2494 -1.4539

Structure: c1nncc2c1CCO2

12
C5H4N2O
O -1.7686 -0.1911 0.5870
H 0.4281 -1.1377 2.5174
C -1.5810 0.4043 -0.7665
C -0.4022 -0.2834 0.6720
H 1.5946 0.7602 -1.8478
N 1.8533 -0.5766 1.1275
N 2.1751 -0.0636 -0.0529
H -1.9734 1.4162 -0.7874
C 0.5781 -0.7085 1.5393
C -0.0925 0.2503 -0.5534
C 1.2270 0.3589 -0.9151
H -2.0386 -0.2289 -1.5201

Structure: c1nncc2c1CO2

22
C9H8N4S
H -3.6343 1.1080 -0.9049
C 2.6259 0.6438 -1.0699
H 3.3414 1.3243 -1.5321
H 0.9206 1.7920 -1.7735
N -1.0051 0.8086 -0.5647
C -1.9779 0.0240 -0.0288
C -2.7751 -1.8144 1.2711
C -1.6760 -1.0634 0.7839
H 3.3222 0.9837 0.9414
C 3.1920 0.1532 0.2481
H 1.4771 2.2130 -0.1663
H 4.1574 -0.3320 0.1155
H -2.5964 -2.6730 1.9053
C 1.3104 1.3732 -0.8480
C 0.2333 0.5042 -0.2648
C -3.3482 0.2716 -0.2802
H 2.4860 -0.1980 -1.7500
S 2.1563 -1.1129 1.0253
C 0.5346 -0.6206 0.5915
N -4.3204 -0.4604 0.2051
N -4.0244 -1.5319 0.9990
N -0.3995 -1.3931 1.0969

Structure: c1nncc2nc3c(nc12)CCCS3

12
C5H3N3O
H -1.5288 -1.7252 -1.5667
N 1.1343 -1.5709 -0.5930
N -1.8479 1.1248 0.0821
C 0.3948 0.3626 0.3539
H -0.5183 2.1864 1.1753
C -0.6581 1.2941 0.5796
O 2.1495 -0.9475 0.1263
N -2.1357 0.0089 -0.7000
C 0.0995 -0.7689 -0.4404
C -1.2290 -0.8874 -0.9522
H 2.4290 0.7382 1.2563
C 1.7107 0.1848 0.6787

Structure: c1nncc2nocc12

36
C12H21N3
H 2.1281 -0.9130 -0.0062
H -2.0370 -0.5282 -2.3447
C 0.6918 0.2135 1.8956
H 1.2715 1.8556 -2.5108
H -2.0796 0.0891 2.1467
C 1.1277 1.3148 -1.5740
C 2.5190 0.9295 -1.0689
H 0.5657 0.4142 -1.8372
H 2.1302 1.7608 1.3936
N -1.1214 -3.5184 -1.6400
H 0.0028 -0.5338 0.0209
N -2.1317 -1.8346 -0.6446
H -3.4782 -1.5240 0.9021
H 3.0748 1.8527 -0.8749
H 0.3260 0.8570 2.7026
C -2.6766 -0.9835 0.4004
C 2.0905 0.6747 1.4738
C 0.3069 2.1969 -0.6200
H -1.2872 -1.4618 1.9475
H -3.1252 -0.1227 -0.0903
H 2.7647 0.4198 2.2932
H -0.2036 2.9692 -1.1981
C -1.8100 -1.4909 -1.9206
H 3.6778 -0.1866 0.3097
H 3.0431 0.4241 -1.8830
H -1.7616 -3.6882 0.3764
H 0.9803 2.7323 0.0483
C -0.3797 0.1202 0.8096
H -1.1557 2.1149 0.9666
C 2.6202 0.0464 0.1757
H -1.6059 1.2804 -0.5006
C -1.6692 -3.1083 -0.5255
C -0.7693 1.4569 0.1812
H 0.7933 -0.7866 2.3274
N -1.2120 -2.4746 -2.5401
C -1.6105 -0.5678 1.4084

Structure: c1nncn1CCC1CCCCCCC1